Reaction enthalpies from bond strengths, computed (isolated molecules, 298.15 K, bond dissociation enthalpies in kcal/mol, machine-learned potential, ±0.5 kcal/mol)

O=[N+]([O-])N1CCC(Br)C1 + ClCl -> O=[N+]([O-])N1CC(Br)CC1Cl + Cl
Broken: C-H in O=[N+]([O-])N1CCC(Br)C1 93.0, Cl-Cl in ClCl 57.8
Formed: C-Cl in O=[N+]([O-])N1CC(Br)CC1Cl 76.7, H-Cl in Cl 103.0
ΔH = 150.8 - 179.7 = -28.9 kcal/mol

O=[N+]([O-])N1CCC(C2CC2)C1 + CCl -> CC1CC1 + O=[N+]([O-])N1CCC(Cl)C1
Broken: C-C in O=[N+]([O-])N1CCC(C2CC2)C1 97.6, C-Cl in CCl 83.6
Formed: C-C in CC1CC1 98.5, C-Cl in O=[N+]([O-])N1CCC(Cl)C1 82.4
ΔH = 181.2 - 180.9 = 0.3 kcal/mol

O=[N+]([O-])N1CCC(F)C1 + [H][H] -> O=[NH+][O-] + FC1CCNC1
Broken: N-N in O=[N+]([O-])N1CCC(F)C1 46.0, H-H in [H][H] 104.1
Formed: N-H in O=[NH+][O-] 70.4, N-H in FC1CCNC1 91.7
ΔH = 150.1 - 162.1 = -12.0 kcal/mol

O=[N+]([O-])N1CCC(O)C1 + ClCl -> Cl + O=[N+]([O-])N1CCC(O)(Cl)C1
Broken: H-C in O=[N+]([O-])N1CCC(O)C1 95.8, Cl-Cl in ClCl 57.8
Formed: H-Cl in Cl 103.0, C-Cl in O=[N+]([O-])N1CCC(O)(Cl)C1 83.3
ΔH = 153.6 - 186.3 = -32.7 kcal/mol